## Calculated acidities of C=CN(C)CCO (gas phase, 298.15 K, machine-learned potential, ±0.4 kcal/mol)

ion formed     atom  deprotonation enthalpy (kcal/mol)
C=CN(C)CC[O-]  O     370.1